## Conformers (calculated, isolated molecules, atoms numbered as in the SMILES, hydrogens last, ±0.1 kcal/mol)

### O=[N+]([O-])[C@H]1CCCc2nnc(/C=N\O)nc21

conformer: shape | relative energy (kcal/mol)
1: O1-N2-C4-C5 -101°; N10-C11-C12-N13 -1°; C12-N13-O14-H25 0°; hydrogen bond O14-H···N10 1.77 Å | 0.00
2: O1-N2-C4-C5 113°; N10-C11-C12-N13 -179°; C12-N13-O14-H25 -1°; hydrogen bond O14-H···N15 1.82 Å | 2.32
3: O1-N2-C4-C5 -101°; N10-C11-C12-N13 -177°; C12-N13-O14-H25 -180° | 3.42
4: O1-N2-C4-C5 -70°; N10-C11-C12-N13 -178°; C12-N13-O14-H25 -179° | 4.16
5: O1-N2-C4-C5 -100°; N10-C11-C12-N13 -5°; C12-N13-O14-H25 -180° | 4.41

### O=[N+]([O-])C1CCN(CO[C@H]2CCc3ncncc3O2)CC1

1: O1-N2-C4-C5 64°; C6-N7-C8-O9 165°; N7-C8-O9-C10 150°; C8-O9-C10-C11 174°; N2 on C4 equatorial; C8 on N7 axial | 0.00
2: O1-N2-C4-C5 109°; C6-N7-C8-O9 -63°; N7-C8-O9-C10 -152°; C8-O9-C10-C11 -56°; N2 on C4 equatorial; C8 on N7 equatorial | 0.07
3: O1-N2-C4-C5 -67°; C6-N7-C8-O9 67°; N7-C8-O9-C10 58°; C8-O9-C10-C11 144°; N2 on C4 equatorial; C8 on N7 equatorial | 0.10
4: O1-N2-C4-C5 -58°; C6-N7-C8-O9 70°; N7-C8-O9-C10 -158°; C8-O9-C10-C11 176°; N2 on C4 equatorial; C8 on N7 equatorial | 1.06
5: O1-N2-C4-C5 -63°; C6-N7-C8-O9 64°; N7-C8-O9-C10 90°; C8-O9-C10-C11 -58°; N2 on C4 equatorial; C8 on N7 equatorial | 1.32